Heats of reaction (calculated, gas phase, 298.15 K, from a machine-learned potential, ±3 kJ/mol)

{"reaction": "CC(=O)c1cccc(CCc2ccccc2)c1 + ClCl (chlorine) → CC(=O)c1cccc(C(Cl)Cc2ccccc2)c1 + Cl (hydrogen chloride)", "type": "chlorination of a saturated carbon", "heat_of_reaction_kj_per_mol": -123.6}
{"reaction": "CC(=O)c1cccc(CCc2ccccc2)c1 + CO (methanol) → COC(C)(O)c1cccc(CCc2ccccc2)c1", "type": "addition of methanol to the carbonyl group", "heat_of_reaction_kj_per_mol": -25.6}
{"reaction": "CC(C)c1ncc(S)cn1 + C (methane) → CCC (propane) + Cc1ncc(S)cn1", "type": "exchange of groups with methane", "heat_of_reaction_kj_per_mol": 17.3}
{"reaction": "CC(C)c1ncc(S)cn1 + ClCl (chlorine) → CC(C)c1ncc(S)c(Cl)n1 + Cl (hydrogen chloride)", "type": "chlorination of the aromatic ring", "heat_of_reaction_kj_per_mol": -131.9}
{"reaction": "CC(=O)NC1COC(C#N)C1 + C (methane) → C#N (hydrogen cyanide) + CC(=O)NC1COC(C)C1", "type": "exchange of groups with methane", "heat_of_reaction_kj_per_mol": 20.2}
{"reaction": "CC(=O)NC1COC(C#N)C1 + O (water) → CC(=O)NC1COC(C(N)=O)C1", "type": "addition of water to the C≡N bond", "heat_of_reaction_kj_per_mol": -100.2}